# Reaction enthalpies from bond strengths (calculated, gas phase, 298.15 K, bond dissociation enthalpies in kJ/mol, from a machine-learned potential, ±2 kJ/mol)

COCCPCCl + Cl -> CCl + OCCPCCl; broken C-O in COCCPCCl 354.0, Cl-H in Cl 431.1; formed C-Cl in CCl 349.7, O-H in OCCPCCl 442.7; ΔH 785.1 - 792.4 = -7.3 kJ/mol

O=C(Nc1ncno1)c1cncnc1 + CCl -> C + O=C(Nc1ncno1)c1cncnc1Cl; broken H-C in O=C(Nc1ncno1)c1cncnc1 434.2, C-Cl in CCl 349.7; formed H-C in C 438.0, C-Cl in O=C(Nc1ncno1)c1cncnc1Cl 370.1; ΔH 783.9 - 808.1 = -24.2 kJ/mol

COCCc1cccc(C#N)c1 + N -> CON + CCc1cccc(C#N)c1; broken O-C in COCCc1cccc(C#N)c1 362.5, N-H in N 448.6; formed O-N in CON 231.3, C-H in CCc1cccc(C#N)c1 426.4; ΔH 811.1 - 657.7 = 153.4 kJ/mol

N#CCc1cccc(CCl)c1 + CCl -> CC#N + ClCc1cccc(CCl)c1; broken C-C in N#CCc1cccc(CCl)c1 447.5, C-Cl in CCl 349.7; formed C-C in CC#N 511.7, C-Cl in ClCc1cccc(CCl)c1 299.4; ΔH 797.2 - 811.1 = -13.9 kJ/mol